## Heats of reaction, calculated (isolated molecules, 298.15 K, from a machine-learned potential, ±0.03 eV)

reaction	reaction enthalpy (eV)	Gibbs energy of reaction (eV)
CN(C)N1CCN(N)CC1 + ClCl = CN(CCl)N1CCN(N)CC1 + Cl	-1.477	-1.461
COC(C)N=[N+]=[N-] + [H][H] = COC(C)N + N#N	-3.329	-3.408
CSc1cccc(C#N)c1N + C = C#N + CSc1cccc(C)c1N	0.459	0.445
CCOCc1ncon1 + ClCl = CCOC(Cl)c1ncon1 + Cl	-1.317	-1.290
CC(=O)c1ncccc1C#N + C = C#N + CC(=O)c1ncccc1C	0.202	0.189
CC(C)(C)c1nccnc1S + O[N+](=O)[O-] = CC(C)(C)c1nc([N+](=O)[O-])cnc1S + O	-1.206	-1.146